**Enthalpies of isomers of C14H26O2, computed (isolated molecules, 298.15 K, machine-learned potential, ±0.3 kcal/mol)**

isomer: ΔH relative to the lowest isomer listed (kcal/mol)
CO[C@@H]1CC[C@@H](CCC[C@H]2CCCCO2)C1: 2.8
CO[C@@H]1CC[C@@H](CCC[C@@H]2CCCCO2)C1: 1.0
CO[C@@H]1CC[C@H](CCC[C@H]2CCCCO2)C1: 0.5
CO[C@@H]1CC[C@H](CCC[C@@H]2CCCCO2)C1: 0.0